**Computed heats of reaction (gas phase, 298.15 K, from a machine-learned potential, ±4 kJ/mol)**

| reaction | type | reaction enthalpy (kJ/mol) | ΔG (kJ/mol) |
| --- | --- | --- | --- |
| CC(=O)NC(CS)CCC=O + ClCl ⇌ CC(=O)NC(CS)C(Cl)CC=O + Cl | chlorination of a saturated carbon | -123 | -121 |
| CC(=O)NC(CS)CCC=O + NO ⇌ CC(=O)NC(CS)CCC=NO + O | oxime formation | -49 | -43 |
| C=C(C)CC(C)OC(=O)Cc1ccc(C#N)cc1 + O ⇌ C=C(C)CC(C)O + N#Cc1ccc(CC(=O)O)cc1 | hydrolysis of the C(=O)-O bond | 20 | 7 |
| C=C(C)CC(C)OC(=O)Cc1ccc(C#N)cc1 + O[N+](=O)[O-] ⇌ C=C(C)CC(C)OC(=O)Cc1ccc(C#N)cc1[N+](=O)[O-] + O | nitration of the aromatic ring with nitric acid | -114 | -105 |